Computed reaction energies (isolated molecules, 298.15 K, ±3 kJ/mol):

{"reaction": "Nc1cc2ccc(C(=O)O)cc2o1 = Nc1cc2ccccc2o1 + O=C=O", "type": "loss of carbon dioxide", "reaction_enthalpy_kj_per_mol": -11}
{"reaction": "Nc1cc2ccc(C(=O)O)cc2o1 + O[N+](=O)[O-] = Nc1cc2c([N+](=O)[O-])cc(C(=O)O)cc2o1 + O", "type": "nitration of the aromatic ring with nitric acid", "reaction_enthalpy_kj_per_mol": -129}
{"reaction": "Nc1cc2ccc(C(F)(F)F)cc2o1 + C = Cc1ccc2cc(N)oc2c1 + FC(F)F", "type": "exchange of groups with methane", "reaction_enthalpy_kj_per_mol": 28}
{"reaction": "Nc1cc2ccc(C(F)(F)F)cc2o1 + ClCl = Nc1cc2cc(Cl)c(C(F)(F)F)cc2o1 + Cl", "type": "chlorination of the aromatic ring", "reaction_enthalpy_kj_per_mol": -108}
{"reaction": "Nc1cc2ccc(C=O)cc2o1 + [H][H] = Nc1cc2ccc(CO)cc2o1", "type": "hydrogenation of the C=O bond", "reaction_enthalpy_kj_per_mol": -50}
{"reaction": "Nc1cc2ccc(C=O)cc2o1 + ClCl = Nc1cc2ccc(C=O)c(Cl)c2o1 + Cl", "type": "chlorination of the aromatic ring", "reaction_enthalpy_kj_per_mol": -107}